**Conformers of CC(=O)Oc1ccc(O)cc1[N+](=O)[O-] (calculated, isolated molecules, atoms numbered as in the SMILES, hydrogens last, from a machine-learned potential, ±0.1 kcal/mol)**

conformer,shape,energy above the lowest (kcal/mol)
1,C1-C2-O4-C5 170°; C2-O4-C5-C6 98°; C7-C8-O9-H20 -180°; C10-C11-N12-O13 21°,0.00
2,C1-C2-O4-C5 -172°; C2-O4-C5-C6 -121°; C7-C8-O9-H20 1°; C10-C11-N12-O13 25°,0.27
3,C1-C2-O4-C5 -4°; C2-O4-C5-C6 94°; C7-C8-O9-H20 177°; C10-C11-N12-O13 33°,4.91
4,C1-C2-O4-C5 -3°; C2-O4-C5-C6 94°; C7-C8-O9-H20 1°; C10-C11-N12-O13 -144°,5.27